Calculated electron affinities of radicals (gas phase, 298.15 K, machine-learned potential, ±1.9 kJ/mol)

{"radical": "C1CC2CO[N]C2N1", "anion": "C1CC2CO[N-]C2N1", "electron_affinity_kj_per_mol": 69}
{"radical": "C1CC2CONC2[N]1", "anion": "C1CC2CONC2[N-]1", "electron_affinity_kj_per_mol": 113}
{"radical": "C1CC2COC[N]C2C1", "anion": "C1CC2COC[N-]C2C1", "electron_affinity_kj_per_mol": 128}